Calculated proton affinities (gas phase, 298.15 K, from a machine-learned potential, ±1.9 kJ/mol):

NCCC(=O)CCO:

ion formed: atom, proton affinity (kJ/mol)
[NH3+]CCC(=O)CCO: N, 948.1

COc1nn[nH]c1N:

COc1n[nH+][nH]c1N: N, 915.3
COc1[nH+]n[nH]c1N: N, 913.2
COc1nn[nH]c1[NH3+]: N, 818.7
C[OH+]c1nn[nH]c1N: O, 764.7

CC(C)CC(=O)CBr:

CC(C)CC(=[OH+])CBr: O, 826.8

C=CCC=CCOC=C:

C=CCC=CC[OH+]C=C: O, 820.8

NCC=CC(=O)CCl:

[NH3+]CC=CC(=O)CCl: N, 933.4
NCC=CC(=[OH+])CCl: O, 863.4